# Computed isomers (isolated molecules, 298.15 K)

## C14H21N5O2 (±4 kJ/mol)

| isomer | enthalpy above the lowest of these (kJ/mol) |
| --- | --- |
| CC(=O)Nc1ccccc1NC[C@@H]1CN[C@@H](C(N)=O)NC1 | 0 |
| CC(=O)N[C@]1(Nc2ccncn2)CCC[C@H]2OCNC[C@H]21 | 36 |
| Cn1cnc(C(=O)N[C@]23CCC[C@@H]2[C@H]2CCN[C@H]2OC3)n1 | 94 |
| C[C@H](O)c1nnnn1[C@@H](CN)CCc1ccc(CO)cc1 | 195 |
| CCO[C@H](N)n1ccc(CO[C@@H]2CCc3[nH]ncc3C2)n1 | 211 |

## C7H10O3S (±0.9 kJ/mol)

| isomer | enthalpy above the lowest of these (kJ/mol) |
| --- | --- |
| C=CO[C@H](/C=C/C=O)[S@@](C)=O | 0 |
| C=CO[C@H](/C=C/C=O)[S@](C)=O | 3 |
| C=CO[C@H](/C=C\C=O)[S@@](C)=O | 9 |
| C=CO[C@H](/C=C\C=O)[S@](C)=O | 12 |

## C12H14O4S (±1.1 kJ/mol)

| isomer | enthalpy above the lowest of these (kJ/mol) |
| --- | --- |
| Cc1ccc(/C=C/C(=O)OCS(C)(=O)=O)cc1 | 0 |
| Cc1ccc(/C=C\C(=O)OCS(C)(=O)=O)cc1 | 17 |

## C4H5F2NO (±1.5 kJ/mol)

| isomer | enthalpy above the lowest of these (kJ/mol) |
| --- | --- |
| O=C1C[C@H](C(F)F)N1 | 0 |
| C[C@](O)(C#N)C(F)F | 14 |
| N#C[C@H](O)CC(F)F | 18 |
| N#C[C@H](CO)C(F)F | 25 |
| CC(=O)/N=C/C(F)F | 26 |
| C=NC(=O)CC(F)F | 30 |
| FC(F)C1=NCCO1 | 41 |
| N=C(CC=O)C(F)F | 49 |
| N#CCOCC(F)F | 71 |
| NCC(=C=O)C(F)F | 77 |
| FC(F)C1=NOCC1 | 152 |
| O=C1C[C@H](F)CN1F | 171 |